Geometry (calculated, isolated molecules, Å, at the energy minimum)

24
C10H10N2O2
C -0.0558 2.3365 -1.7317
H -0.3201 3.4367 0.6579
C 1.2898 -1.7835 0.1505
C -0.0979 1.6645 -0.5671
H -0.5842 0.6653 1.9407
H -1.5026 -0.1506 -1.9690
C -0.5396 -1.9882 -1.4315
O -0.0928 -4.6578 -1.4049
H -0.1924 3.4087 -1.7578
C 0.0883 0.1912 -0.5765
O 1.5687 -4.4711 -0.0281
H 0.1330 1.8269 -2.6652
C 1.0900 -0.4118 0.1915
C 0.4647 -2.5490 -0.6602
H 1.7258 0.2042 0.8116
C -0.7208 -0.6123 -1.3829
H 2.0663 -2.2624 0.7253
N 0.6619 -4.0024 -0.7011
H -1.2731 1.9106 3.7665
H -0.9476 3.3739 3.0252
C -0.5606 1.7446 1.8721
C -0.3224 2.3524 0.6969
N -0.7191 2.3956 3.0834
H -1.1593 -2.6220 -2.0456
SMILES: C=C(/C=C/N)c1ccc([N+](=O)[O-])cc1

24
C10H10N2O2
C 1.6346 0.4740 0.4382
C -0.0031 -1.5085 1.9216
H -3.6993 -2.9905 1.3664
C -0.3495 0.7886 -0.8872
N 2.0066 3.5921 -1.5629
H -0.7948 -2.0078 -1.3107
C -1.0664 -1.9952 -0.2646
H -0.3591 -2.4359 2.3459
H -1.3323 0.4582 -1.1922
C 1.4365 2.3619 -1.0032
C 2.1796 1.6369 -0.0842
H 3.1623 1.9799 0.1975
H -0.3653 2.5506 -2.1357
H 2.2107 -0.1177 1.1350
C 0.1780 1.9568 -1.4180
C -0.2335 -1.1915 0.6331
C 0.3613 0.0395 0.0556
O 1.3347 4.2096 -2.3765
C -2.1705 -2.6843 0.0812
N -2.7088 -2.8226 1.3457
O 3.1184 3.9271 -1.1809
H -2.4099 -2.1369 2.0218
H 0.5738 -0.8558 2.5609
H -2.7038 -3.2285 -0.6865
SMILES: C=C(/C=C\N)c1ccc([N+](=O)[O-])cc1

25
C8H14N2O
O -0.6270 -3.0337 -1.3737
H 0.9308 -5.1129 -1.0061
H -2.9876 2.5225 0.4539
H 1.9149 0.2338 0.9059
C -2.0163 2.5848 0.9413
H 1.4901 2.0013 2.4504
N 1.0710 -1.9716 -0.3104
H 0.0407 3.1299 2.2667
H -0.7143 2.8280 -1.3450
C 1.4599 -4.1906 -1.2273
C 0.1066 1.4363 0.9735
C 0.3463 -0.8221 -0.0114
H 2.3679 -4.1382 -0.6302
H 1.7298 -4.2040 -2.2818
H -1.6457 3.6137 0.8331
H 2.0306 -2.0294 -0.0202
C -1.0625 1.8144 -1.1066
C 0.8737 0.2433 0.6040
H -2.0526 1.6779 -1.5384
H -0.3837 1.1015 -1.5618
H -0.6895 -0.8724 -0.3100
C 0.5687 2.2473 1.9446
H -2.1385 2.3667 1.9996
C 0.5236 -3.0341 -0.9857
N -1.1367 1.6074 0.3357
SMILES: C=C(/C=C/NC(C)=O)N(C)C